Computed electron affinities of radicals (isolated molecules, 298.15 K, ±0.02 eV)

radical: anion, electron affinity (eV)
- CCNC(=O)[C](N)Cc1ccccc1: CCNC(=O)[C-](N)Cc1ccccc1, 1.103
- CSCC(=O)C(=O)C[NH]: CSCC(=O)C(=O)C[NH-], 1.461
- CSCC(=O)C(=O)[CH]N: CSCC(=O)C(=O)[CH-]N, 1.678
- CCNC(=O)C([NH])Cc1ccccc1: CCNC(=O)C([NH-])Cc1ccccc1, 1.698
- CC(=O)[CH]CC(C)C(C)(C)C: CC(=O)[CH-]CC(C)C(C)(C)C, 1.792
- [CH2]C(=O)CCC(C)C(C)(C)C: [CH2-]C(=O)CCC(C)C(C)(C)C, 1.971
- CC#C[SiH2]CC[O]: CC#C[SiH2]CC[O-], 1.997
- CS[CH]C(=O)C(=O)CN: CS[CH-]C(=O)C(=O)CN, 2.303
- CC[N]C(=O)C(N)Cc1ccccc1: CC[N-]C(=O)C(N)Cc1ccccc1, 2.934